**Conformers, calculated (isolated molecules, atoms numbered as in the SMILES, hydrogens last, machine-learned potential, ±0.004 eV)**

CC(=O)CC(=O)c1cccc(S)c1:

| conformer | shape | energy above the lowest (eV) |
| --- | --- | --- |
| 1 | C1-C2-C4-C5 76°; C2-C4-C5-O6 -95°; C4-C5-C7-C8 170°; C10-C11-S12-H22 170° | 0.000 |
| 2 | C1-C2-C4-C5 74°; C2-C4-C5-O6 -93°; C4-C5-C7-C8 -10°; C10-C11-S12-H22 -2° | 0.015 |
| 3 | C1-C2-C4-C5 -77°; C2-C4-C5-O6 92°; C4-C5-C7-C8 -167°; C10-C11-S12-H22 2° | 0.022 |

CO/N=C/C=C/C(F)(F)F:

| conformer | shape | energy above the lowest (eV) |
| --- | --- | --- |
| 1 | C1-O2-N3-C4 -180°; N3-C4-C5-C6 180°; C5-C6-C7-F8 0° | 0.000 |
| 2 | C1-O2-N3-C4 180°; N3-C4-C5-C6 -1°; C5-C6-C7-F8 122° | 0.119 |

CO/N=C/C=C\C(F)(F)F:

| conformer | shape | energy above the lowest (eV) |
| --- | --- | --- |
| 1 | C1-O2-N3-C4 -180°; N3-C4-C5-C6 180°; C5-C6-C7-F8 -59° | 0.000 |
| 2 | C1-O2-N3-C4 -180°; N3-C4-C5-C6 35°; C5-C6-C7-F8 38° | 0.216 |

CO/N=C\C=C/C(F)(F)F:

| conformer | shape | energy above the lowest (eV) |
| --- | --- | --- |
| 1 | C1-O2-N3-C4 -180°; N3-C4-C5-C6 -180°; C5-C6-C7-F8 60° | 0.000 |
| 2 | C1-O2-N3-C4 -179°; N3-C4-C5-C6 -176°; C5-C6-C7-F8 135° | 0.016 |
| 3 | C1-O2-N3-C4 -175°; N3-C4-C5-C6 57°; C5-C6-C7-F8 16° | 0.185 |

NS(=O)(=O)[C@@H]1C[C@@]1(Cl)C(=O)O:

| conformer | shape | energy above the lowest (eV) |
| --- | --- | --- |
| 1 | H12-N1-S2-O3 19°; N1-S2-C5-C6 136°; C6-C7-C9-O10 32°; C7-C9-O11-H17 180° | 0.000 |
| 2 | H12-N1-S2-O3 11°; N1-S2-C5-C6 139°; C6-C7-C9-O10 34°; C7-C9-O11-H17 -1° | 0.044 |
| 3 | H12-N1-S2-O3 0°; N1-S2-C5-C6 -99°; C6-C7-C9-O10 31°; C7-C9-O11-H17 -1° | 0.067 |
| 4 | H12-N1-S2-O3 -133°; N1-S2-C5-C6 -100°; C6-C7-C9-O10 -145°; C7-C9-O11-H17 -180° | 0.106 |
| 5 | H12-N1-S2-O3 126°; N1-S2-C5-C6 19°; C6-C7-C9-O10 32°; C7-C9-O11-H17 -1° | 0.111 |

NS(=O)(=O)[C@@H]1C[C@]1(Cl)C(=O)O:

| conformer | shape | energy above the lowest (eV) |
| --- | --- | --- |
| 1 | H12-N1-S2-O3 30°; N1-S2-C5-C6 147°; C6-C7-C9-O10 -136°; C7-C9-O11-H17 180°; hydrogen bond N1-H···O10 2.22 Å | 0.000 |
| 2 | H12-N1-S2-O3 -174°; N1-S2-C5-C6 148°; C6-C7-C9-O10 41°; C7-C9-O11-H17 -178° | 0.041 |
| 3 | H12-N1-S2-O3 25°; N1-S2-C5-C6 152°; C6-C7-C9-O10 41°; C7-C9-O11-H17 -177° | 0.057 |
| 4 | H12-N1-S2-O3 110°; N1-S2-C5-C6 -2°; C6-C7-C9-O10 -15°; C7-C9-O11-H17 177°; hydrogen bond N1-H···O10 2.27 Å | 0.062 |
| 5 | H12-N1-S2-O3 -137°; N1-S2-C5-C6 -81°; C6-C7-C9-O10 34°; C7-C9-O11-H17 180° | 0.122 |